Computed conformers of O=C[C@@]1(F)C[C@@H](C(=O)NC2CCCCC2)C1 (gas phase, atoms numbered as in the SMILES, hydrogens last, ±0.004 eV)

conformer: shape | energy above the lowest (eV)
- 1: O1-C2-C3-F4 172°; C5-C6-C7-O8 -115°; C6-C7-N9-C10 -174°; C7-N9-C10-C11 -158°; N9 on C10 equatorial; hydrogen bond N9-H···O1 2.04 Å | 0.000
- 2: O1-C2-C3-F4 -178°; C5-C6-C7-O8 51°; C6-C7-N9-C10 178°; C7-N9-C10-C11 157°; N9 on C10 equatorial | 0.041
- 3: O1-C2-C3-F4 159°; C5-C6-C7-O8 -106°; C6-C7-N9-C10 -173°; C7-N9-C10-C11 62°; N9 on C10 equatorial; hydrogen bond N9-H···O1 2.03 Å | 0.083
- 4: O1-C2-C3-F4 -166°; C5-C6-C7-O8 122°; C6-C7-N9-C10 178°; C7-N9-C10-C11 -75°; N9 on C10 axial | 0.102
- 5: O1-C2-C3-F4 170°; C5-C6-C7-O8 -1°; C6-C7-N9-C10 -10°; C7-N9-C10-C11 -97°; N9 on C10 equatorial | 0.144